Reaction enthalpies from bond strengths, calculated (gas phase, 298.15 K, bond dissociation enthalpies in kJ/mol, ±2 kJ/mol)

C#CCC=CNCC=C + chlorine (ClCl) -> C#CC(Cl)C=CNCC=C + hydrogen chloride (Cl); broken C-H in C#CCC=CNCC=C 309.5, Cl-Cl in chlorine (ClCl) 242.0; formed C-Cl in C#CC(Cl)C=CNCC=C 231.5, H-Cl in hydrogen chloride (Cl) 431.1; ΔH 551.5 - 662.6 = -111.1 kJ/mol